## Computed conformers (isolated molecules, atoms numbered as in the SMILES, hydrogens last, machine-learned potential, ±0.4 kJ/mol)

### CC(=O)N[C@H]1C[C@@H]2CCCCC[C@H]21

| conformer | shape | ΔE (kJ/mol) |
| --- | --- | --- |
| 1 | C1-C2-N4-C5 179°; C2-N4-C5-C6 175° | 0.0 |
| 2 | C1-C2-N4-C5 -175°; C2-N4-C5-C6 174° | 0.1 |
| 3 | C1-C2-N4-C5 177°; C2-N4-C5-C6 75° | 4.7 |
| 4 | C1-C2-N4-C5 -9°; C2-N4-C5-C6 175° | 7.0 |

### CC(=O)NC1C[C@H]2CCCCCC[C@@H]2C1

| conformer | shape | ΔE (kJ/mol) |
| --- | --- | --- |
| 1 | C1-C2-N4-C5 -177°; C2-N4-C5-C6 80° | 0.0 |
| 2 | C1-C2-N4-C5 -180°; C2-N4-C5-C6 82° | 1.6 |
| 3 | C1-C2-N4-C5 178°; C2-N4-C5-C6 -58° | 6.4 |
| 4 | C1-C2-N4-C5 -11°; C2-N4-C5-C6 156° | 9.4 |
| 5 | C1-C2-N4-C5 178°; C2-N4-C5-C6 -59° | 13.5 |

### CC(=O)N[C@H]1C[C@@H]2CCCCCC[C@@H]2C1

| conformer | shape | ΔE (kJ/mol) |
| --- | --- | --- |
| 1 | C1-C2-N4-C5 -175°; C2-N4-C5-C6 78° | 0.0 |
| 2 | C1-C2-N4-C5 -179°; C2-N4-C5-C6 80° | 7.9 |
| 3 | C1-C2-N4-C5 -179°; C2-N4-C5-C6 -66° | 8.0 |
| 4 | C1-C2-N4-C5 178°; C2-N4-C5-C6 -64° | 9.9 |
| 5 | C1-C2-N4-C5 178°; C2-N4-C5-C6 78° | 14.5 |